**Computed reaction enthalpies from bond strengths (isolated molecules, 298.15 K, bond dissociation enthalpies in kcal/mol, from a machine-learned potential, ±0.5 kcal/mol)**

N#CCO[N+](=O)[O-] + [H][H] (hydrogen) -> O=[NH+][O-] + N#CCO; broken N-O in N#CCO[N+](=O)[O-] 39.5, H-H in [H][H] (hydrogen) 104.1; formed N-H in O=[NH+][O-] 70.4, O-H in N#CCO 107.3; ΔH 143.6 - 177.7 = -34.1 kcal/mol

O=[N+]([O-])OCB(O)O + CCl (chloromethane) -> C (methane) + O=[N+]([O-])OC(Cl)B(O)O; broken H-C in O=[N+]([O-])OCB(O)O 92.2, C-Cl in CCl (chloromethane) 83.6; formed H-C in C (methane) 104.7, C-Cl in O=[N+]([O-])OC(Cl)B(O)O 75.1; ΔH 175.8 - 179.8 = -4.0 kcal/mol

O=[N+]([O-])OCC1CCC1 + Cl (hydrogen chloride) -> ClC1CCC1 (chlorocyclobutane) + CO[N+](=O)[O-] (methyl nitrate); broken C-C in O=[N+]([O-])OCC1CCC1 91.4, Cl-H in Cl (hydrogen chloride) 103.0; formed C-Cl in ClC1CCC1 (chlorocyclobutane) 87.2, C-H in CO[N+](=O)[O-] (methyl nitrate) 100.2; ΔH 194.4 - 187.4 = 7.0 kcal/mol